# Electron affinities of radicals (computed, isolated molecules, 298.15 K, machine-learned potential, ±1.9 kJ/mol)

radical,anion,electron affinity (kJ/mol)
C=CC1CCCC([O])O1,C=CC1CCCC([O-])O1,240
CC=NCC[O],CC=NCC[O-],193
[C]#Cc1nc(C)cs1,[C-]#Cc1nc(C)cs1,337
C=CC[N]CC1CC1,C=CC[N-]CC1CC1,99